**Conformers, calculated (isolated molecules, atoms numbered as in the SMILES, hydrogens last, from a machine-learned potential, ±0.004 eV)**

**CN(/C=C/S(C)(=O)=O)CS(C)(=O)=O**

conformer: shape | ΔE (eV)
1: C1-N2-C3-C4 -2°; C3-C4-S5-C6 110°; C1-N2-C9-S10 -73°; N2-C9-S10-C11 -64° | 0.000
2: C1-N2-C3-C4 -2°; C3-C4-S5-C6 -115°; C1-N2-C9-S10 -74°; N2-C9-S10-C11 -65° | 0.029
3: C1-N2-C3-C4 179°; C3-C4-S5-C6 111°; C1-N2-C9-S10 84°; N2-C9-S10-C11 64° | 0.053
4: C1-N2-C3-C4 -5°; C3-C4-S5-C6 -104°; C1-N2-C9-S10 -76°; N2-C9-S10-C11 -176° | 0.085

**C=Cc1cnncc1S(=O)(=O)c1cc2ncncc2c(C=C)n1**

1: C1-C2-C3-C4 34°; C7-C8-S9-O10 134°; C8-S9-C12-C13 -132°; C19-C20-C21-C22 177° | 0.000
2: C1-C2-C3-C4 34°; C7-C8-S9-O10 135°; C8-S9-C12-C13 -126°; C19-C20-C21-C22 -179° | 0.001
3: C1-C2-C3-C4 28°; C7-C8-S9-O10 -152°; C8-S9-C12-C13 -127°; C19-C20-C21-C22 167° | 0.021
4: C1-C2-C3-C4 -13°; C7-C8-S9-O10 139°; C8-S9-C12-C13 -134°; C19-C20-C21-C22 178° | 0.043